# Bond dissociation enthalpies of CP(C)C1(N)CC(F)CCCC1C(F)F, calculated (gas phase, 298.15 K, ±3 kJ/mol)

{"bond": "C-F", "radicals_formed": "CP(C)C1(N)CC(F)CCCC1[CH]F + [F] (fluorine atom)", "bond_dissociation_enthalpy_kj_per_mol": 503}
{"bond": "C-F", "radicals_formed": "CP(C)C1(N)C[CH]CCCC1C(F)F + [F] (fluorine atom)", "bond_dissociation_enthalpy_kj_per_mol": 475}
{"bond": "C-H", "radicals_formed": "CP(C)C1(N)CC(F)CCCC1[C](F)F + [H] (hydrogen atom)", "bond_dissociation_enthalpy_kj_per_mol": 420}
{"bond": "C-H", "radicals_formed": "CP(C)C1(N)CC(F)[CH]CCC1C(F)F + [H] (hydrogen atom)", "bond_dissociation_enthalpy_kj_per_mol": 415}
{"bond": "C-H", "radicals_formed": "[CH2]P(C)C1(N)CC(F)CCCC1C(F)F + [H] (hydrogen atom)", "bond_dissociation_enthalpy_kj_per_mol": 409}
{"bond": "C-H", "radicals_formed": "CP(C)C1(N)CC(F)CC[CH]C1C(F)F + [H] (hydrogen atom)", "bond_dissociation_enthalpy_kj_per_mol": 409}
{"bond": "C-H", "radicals_formed": "CP(C)C1(N)[CH]C(F)CCCC1C(F)F + [H] (hydrogen atom)", "bond_dissociation_enthalpy_kj_per_mol": 408}
{"bond": "C-H", "radicals_formed": "CP(C)C1(N)CC(F)C[CH]CC1C(F)F + [H] (hydrogen atom)", "bond_dissociation_enthalpy_kj_per_mol": 407}
{"bond": "N-H", "radicals_formed": "CP(C)C1([NH])CC(F)CCCC1C(F)F + [H] (hydrogen atom)", "bond_dissociation_enthalpy_kj_per_mol": 402}
{"bond": "C-H", "radicals_formed": "CP(C)C1(N)C[C](F)CCCC1C(F)F + [H] (hydrogen atom)", "bond_dissociation_enthalpy_kj_per_mol": 401}
{"bond": "C-H", "radicals_formed": "CP(C)C1(N)CC(F)CCC[C]1C(F)F + [H] (hydrogen atom)", "bond_dissociation_enthalpy_kj_per_mol": 383}
{"bond": "C-C", "radicals_formed": "CP(C)C1(N)[CH]CCCC(F)C1 + F[CH]F", "bond_dissociation_enthalpy_kj_per_mol": 363}
{"bond": "C-N", "radicals_formed": "CP(C)[C]1CC(F)CCCC1C(F)F + [NH2] (amino radical)", "bond_dissociation_enthalpy_kj_per_mol": 312}
{"bond": "C-P", "radicals_formed": "[CH3] (methyl radical) + C[P]C1(N)CC(F)CCCC1C(F)F", "bond_dissociation_enthalpy_kj_per_mol": 309}
{"bond": "C-P", "radicals_formed": "C[P]C + N[C]1CC(F)CCCC1C(F)F", "bond_dissociation_enthalpy_kj_per_mol": 232}